**Conformers of O=[N+]([O-])[C@H]1CCCNCC1 (computed, gas phase, atoms numbered as in the SMILES, hydrogens last, from a machine-learned potential, ±0.1 kcal/mol)**

conformer: shape, energy above the lowest (kcal/mol)
1: O1-N2-C4-C5 115°, 0.00
2: O1-N2-C4-C5 -64°, 0.94
3: O1-N2-C4-C5 -52°, 1.34
4: O1-N2-C4-C5 171°, 1.79
5: O1-N2-C4-C5 -157°, 2.11